Vibrations of FC(F)(F)/C=C/CBr, C4H4BrF3 (computed, isolated molecules, harmonic)

Frequencies (harmonic, cm-1): 36, 71, 115, 182, 262, 347, 405, 442, 559, 566, 642, 698, 828, 870, 922, 994, 1087, 1139, 1182, 1215, 1240, 1310, 1331, 1363, 1488, 1736, 3105, 3172, 3194, 3199
Zero-point energy: 48.2 kcal/mol
Entropy at 298.15 K (vibrations below 60 cm^-1 counted as 60): 390.8 J/(mol K)
Rotational constants (GHz): 4.006, 0.429, 0.420